# Computed bonds broken and formed (isolated molecules, 298.15 K, bond dissociation enthalpies in kJ/mol, ±2 kJ/mol)

CCC=NCCC + Br (hydrogen bromide) -> CCBr (bromoethane) + C=NCCC: ΔH 38.2 kJ/mol
  broken: C-C in CCC=NCCC 375.4, Br-H in Br (hydrogen bromide) 364.7
  formed: C-Br in CCBr (bromoethane) 296.5, C-H in C=NCCC 405.4

CCC=NCCN + ClCl (chlorine) -> CCl (chloromethane) + NCCN=CCCl: ΔH -79.7 kJ/mol
  broken: C-C in CCC=NCCN 330.2, Cl-Cl in ClCl (chlorine) 242.0
  formed: C-Cl in CCl (chloromethane) 349.7, C-Cl in NCCN=CCCl 302.2

CCC=NC[N+](=O)[O-] + ClCl (chlorine) -> O=[N+]([O-])CN=CCCCl + Cl (hydrogen chloride): ΔH -113.7 kJ/mol
  broken: C-H in CCC=NC[N+](=O)[O-] 428.7, Cl-Cl in ClCl (chlorine) 242.0
  formed: C-Cl in O=[N+]([O-])CN=CCCCl 353.3, H-Cl in Cl (hydrogen chloride) 431.1

CCCC=NCC#N + [H][H] (hydrogen) -> CC=NCC#N + CC (ethane): ΔH -42.1 kJ/mol
  broken: C-C in CCCC=NCC#N 329.2, H-H in [H][H] (hydrogen) 435.4
  formed: C-H in CC=NCC#N 383.9, C-H in CC (ethane) 422.8

CCCC=NCC(C)=O + O (water) -> CC(=O)CN=CCO + CC (ethane): ΔH 46.4 kJ/mol
  broken: C-C in CCCC=NCC(C)=O 325.7, O-H in O (water) 496.4
  formed: C-O in CC(=O)CN=CCO 352.9, C-H in CC (ethane) 422.8